Bond dissociation enthalpy by substituent (computed, gas phase, 298.15 K, ±2 kJ/mol)

{"substituent": "H", "molecule": "CSc1ccc2cccnc2c1", "product": "CSc1[c]cc2cccnc2c1 + [H]", "bond_dissociation_enthalpy_kj_per_mol": 475}
{"substituent": "ethyl", "molecule": "CCc1ccc2ccc(SC)cc2n1", "product": "CCc1ccc2c[c]c(SC)cc2n1 + [H]", "bond_dissociation_enthalpy_kj_per_mol": 475}
{"substituent": "methyl", "molecule": "CSc1ccc2ccc(C)nc2c1", "product": "CSc1[c]cc2ccc(C)nc2c1 + [H]", "bond_dissociation_enthalpy_kj_per_mol": 475}
{"substituent": "ethynyl", "molecule": "C#Cc1ccc2ccc(SC)cc2n1", "product": "C#Cc1ccc2c[c]c(SC)cc2n1 + [H]", "bond_dissociation_enthalpy_kj_per_mol": 475}
{"substituent": "acetoxy", "molecule": "CSc1ccc2ccc(OC(C)=O)nc2c1", "product": "CSc1[c]cc2ccc(OC(C)=O)nc2c1 + [H]", "bond_dissociation_enthalpy_kj_per_mol": 476}
{"substituent": "hydroxymethyl", "molecule": "CSc1ccc2ccc(CO)nc2c1", "product": "CSc1[c]cc2ccc(CO)nc2c1 + [H]", "bond_dissociation_enthalpy_kj_per_mol": 476}
{"substituent": "methylthio", "molecule": "CSc1ccc2ccc(SC)nc2c1", "product": "CSc1[c]cc2ccc(SC)nc2c1 + [H]", "bond_dissociation_enthalpy_kj_per_mol": 476}
{"substituent": "cyano", "molecule": "CSc1ccc2ccc(C#N)nc2c1", "product": "CSc1[c]cc2ccc(C#N)nc2c1 + [H]", "bond_dissociation_enthalpy_kj_per_mol": 476}
{"substituent": "bromo", "molecule": "CSc1ccc2ccc(Br)nc2c1", "product": "CSc1[c]cc2ccc(Br)nc2c1 + [H]", "bond_dissociation_enthalpy_kj_per_mol": 476}
{"substituent": "carboxy", "molecule": "CSc1ccc2ccc(C(=O)O)nc2c1", "product": "CSc1[c]cc2ccc(C(=O)O)nc2c1 + [H]", "bond_dissociation_enthalpy_kj_per_mol": 476}
{"substituent": "dimethylamino", "molecule": "CSc1ccc2ccc(N(C)C)nc2c1", "product": "CSc1[c]cc2ccc(N(C)C)nc2c1 + [H]", "bond_dissociation_enthalpy_kj_per_mol": 476}
{"substituent": "fluoro", "molecule": "CSc1ccc2ccc(F)nc2c1", "product": "CSc1[c]cc2ccc(F)nc2c1 + [H]", "bond_dissociation_enthalpy_kj_per_mol": 476}

{"substituent": "phenyl", "molecule": "C=CCC(C)Cc1ccccc1", "product": "C=CC[CH]C + [CH2]c1ccccc1", "bond_dissociation_enthalpy_kj_per_mol": 322}
{"substituent": "amino", "molecule": "C=CCC(C)CN", "product": "C=CC[CH]C + [CH2]N", "bond_dissociation_enthalpy_kj_per_mol": 340}
{"substituent": "acetamido", "molecule": "C=CCC(C)CNC(C)=O", "product": "C=CC[CH]C + [CH2]NC(C)=O", "bond_dissociation_enthalpy_kj_per_mol": 347}
{"substituent": "acetyl", "molecule": "C=CCC(C)CC(C)=O", "product": "C=CC[CH]C + [CH2]C(C)=O", "bond_dissociation_enthalpy_kj_per_mol": 349}
{"substituent": "cyclopropyl", "molecule": "C=CCC(C)CC1CC1", "product": "C=CC[CH]C + [CH2]C1CC1", "bond_dissociation_enthalpy_kj_per_mol": 357}
{"substituent": "methoxycarbonyl", "molecule": "C=CCC(C)CC(=O)OC", "product": "C=CC[CH]C + [CH2]C(=O)OC", "bond_dissociation_enthalpy_kj_per_mol": 358}
{"substituent": "methoxy", "molecule": "C=CCC(C)COC", "product": "C=CC[CH]C + [CH2]OC", "bond_dissociation_enthalpy_kj_per_mol": 359}
{"substituent": "hydroxy", "molecule": "C=CCC(C)CO", "product": "C=CC[CH]C + [CH2]O", "bond_dissociation_enthalpy_kj_per_mol": 360}
{"substituent": "tert-butyl", "molecule": "C=CCC(C)CC(C)(C)C", "product": "C=CC[CH]C + [CH2]C(C)(C)C", "bond_dissociation_enthalpy_kj_per_mol": 361}
{"substituent": "ethyl", "molecule": "C=CCC(C)CCC", "product": "C=CC[CH]C + [CH2]CC", "bond_dissociation_enthalpy_kj_per_mol": 367}
{"substituent": "bromo", "molecule": "C=CCC(C)CBr", "product": "C=CC[CH]C + [CH2]Br", "bond_dissociation_enthalpy_kj_per_mol": 376}
{"substituent": "nitro", "molecule": "C=CCC(C)C[N+](=O)[O-]", "product": "C=CC[CH]C + [CH2][N+](=O)[O-]", "bond_dissociation_enthalpy_kj_per_mol": 379}

{"substituent": "carboxy", "molecule": "CC(=O)Oc1cccc(NCC(=O)O)c1", "product": "CC(=O)Oc1cccc(N[CH]C(=O)O)c1 + [H]", "bond_dissociation_enthalpy_kj_per_mol": 330}
{"substituent": "methoxycarbonyl", "molecule": "COC(=O)CNc1cccc(OC(C)=O)c1", "product": "COC(=O)[CH]Nc1cccc(OC(C)=O)c1 + [H]", "bond_dissociation_enthalpy_kj_per_mol": 333}
{"substituent": "ethynyl", "molecule": "C#CCNc1cccc(OC(C)=O)c1", "product": "C#C[CH]Nc1cccc(OC(C)=O)c1 + [H]", "bond_dissociation_enthalpy_kj_per_mol": 336}
{"substituent": "cyano", "molecule": "CC(=O)Oc1cccc(NCC#N)c1", "product": "CC(=O)Oc1cccc(N[CH]C#N)c1 + [H]", "bond_dissociation_enthalpy_kj_per_mol": 343}
{"substituent": "phenyl", "molecule": "CC(=O)Oc1cccc(NCc2ccccc2)c1", "product": "CC(=O)Oc1cccc(N[CH]c2ccccc2)c1 + [H]", "bond_dissociation_enthalpy_kj_per_mol": 350}
{"substituent": "hydroxymethyl", "molecule": "CC(=O)Oc1cccc(NCCO)c1", "product": "CC(=O)Oc1cccc(N[CH]CO)c1 + [H]", "bond_dissociation_enthalpy_kj_per_mol": 377}
{"substituent": "aminomethyl", "molecule": "CC(=O)Oc1cccc(NCCN)c1", "product": "CC(=O)Oc1cccc(N[CH]CN)c1 + [H]", "bond_dissociation_enthalpy_kj_per_mol": 378}
{"substituent": "trifluoromethyl", "molecule": "CC(=O)Oc1cccc(NCC(F)(F)F)c1", "product": "CC(=O)Oc1cccc(N[CH]C(F)(F)F)c1 + [H]", "bond_dissociation_enthalpy_kj_per_mol": 380}
{"substituent": "methyl", "molecule": "CCNc1cccc(OC(C)=O)c1", "product": "C[CH]Nc1cccc(OC(C)=O)c1 + [H]", "bond_dissociation_enthalpy_kj_per_mol": 382}
{"substituent": "acetamido", "molecule": "CC(=O)NCNc1cccc(OC(C)=O)c1", "product": "CC(=O)N[CH]Nc1cccc(OC(C)=O)c1 + [H]", "bond_dissociation_enthalpy_kj_per_mol": 392}
{"substituent": "chloro", "molecule": "CC(=O)Oc1cccc(NCCl)c1", "product": "CC(=O)Oc1cccc(N[CH]Cl)c1 + [H]", "bond_dissociation_enthalpy_kj_per_mol": 399}
{"substituent": "bromo", "molecule": "CC(=O)Oc1cccc(NCBr)c1", "product": "CC(=O)Oc1cccc(N[CH]Br)c1 + [H]", "bond_dissociation_enthalpy_kj_per_mol": 404}